Reaction enthalpies from bond strengths, calculated (gas phase, 298.15 K, bond dissociation enthalpies in kJ/mol, machine-learned potential, ±1.9 kJ/mol):

N=CCCF + N -> NF + CCC=N
Broken: F-C in N=CCCF 474.8, N-H in N 448.6
Formed: F-N in NF 291.8, C-H in CCC=N 425.0
ΔH = 923.4 - 716.8 = 206.6 kJ/mol

COC(=O)COCF + O -> OCF + COC(=O)CO
Broken: C-O in COC(=O)COCF 400.3, O-H in O 496.4
Formed: C-O in OCF 431.5, O-H in COC(=O)CO 459.6
ΔH = 896.7 - 891.1 = 5.6 kJ/mol